**Computed bonds broken and formed (gas phase, 298.15 K, bond dissociation enthalpies in kcal/mol, ±0.5 kcal/mol)**

N#CCC(=N)CC(N)=O + hydrogen chloride, Cl → NC(=O)CCl + N#CCC=N
Broken: C-C in N#CCC(=N)CC(N)=O 88.8, Cl-H in hydrogen chloride, Cl 103.0
Formed: C-Cl in NC(=O)CCl 80.2, C-H in N#CCC=N 97.7
ΔH = 191.8 - 177.9 = 13.9 kcal/mol